**Computed conformers (gas phase, atoms numbered as in the SMILES, hydrogens last, ±0.004 eV)**

**N=C(S)Cc1ccc(F)cc1**

conformer: shape | relative energy (eV)
- 1: N1-C2-S3-H13 169°; N1-C2-C4-C5 -121°; C2-C4-C5-C6 62° | 0.000
- 2: N1-C2-S3-H13 0°; N1-C2-C4-C5 -1°; C2-C4-C5-C6 -87° | 0.009
- 3: N1-C2-S3-H13 179°; N1-C2-C4-C5 -1°; C2-C4-C5-C6 82° | 0.052
- 4: N1-C2-S3-H13 -172°; N1-C2-C4-C5 123°; C2-C4-C5-C6 -54° | 0.086

**N=C([SiH3])CC(F)F**

- 1: N1-C2-C4-C5 91°; C2-C4-C5-F6 62° | 0.000
- 2: N1-C2-C4-C5 -130°; C2-C4-C5-F6 -62° | 0.005
- 3: N1-C2-C4-C5 -113°; C2-C4-C5-F6 -62° | 0.064
- 4: N1-C2-C4-C5 -100°; C2-C4-C5-F6 -177° | 0.078